Computed deprotonation enthalpies (gas phase, 298.15 K, machine-learned potential, ±1.8 kJ/mol):

**O=P(O)(O)CCCl**

{"ion_formed": "O=P([O-])(O)CCCl", "atom": "O", "deprotonation_enthalpy_kj_per_mol": 1357.4}

**O=P(O)(O)CCO**

{"ion_formed": "O=P([O-])(O)CCO", "atom": "O", "deprotonation_enthalpy_kj_per_mol": 1354.7}

**O=P(O)(O)CCc1ccccc1**

{"ion_formed": "O=P([O-])(O)CCc1ccccc1", "atom": "O", "deprotonation_enthalpy_kj_per_mol": 1385.2}